**Conformers (computed, gas phase, atoms numbered as in the SMILES, hydrogens last, machine-learned potential, ±0.1 kcal/mol)**

C=C[C@H](O)/C=C/C(F)F:

conformer	shape	relative energy (kcal/mol)
1	C1-C2-C3-O4 -120°; C2-C3-O4-H14 53°; C2-C3-C5-C6 117°; C5-C6-C7-F8 -121°	0.00
2	C1-C2-C3-O4 -7°; C2-C3-O4-H14 -58°; C2-C3-C5-C6 132°; C5-C6-C7-F8 -123°	0.83
3	C1-C2-C3-O4 -120°; C2-C3-O4-H14 50°; C2-C3-C5-C6 -112°; C5-C6-C7-F8 123°	0.89
4	C1-C2-C3-O4 8°; C2-C3-O4-H14 59°; C2-C3-C5-C6 124°; C5-C6-C7-F8 -123°	0.92
5	C1-C2-C3-O4 143°; C2-C3-O4-H14 177°; C2-C3-C5-C6 -119°; C5-C6-C7-F8 -122°	1.12

C=C[C@H](O)/C=C\CC#N:

conformer	shape	relative energy (kcal/mol)
1	C1-C2-C3-O4 -120°; C2-C3-O4-H14 42°; C2-C3-C5-C6 98°; C5-C6-C7-C8 -66°	0.00
2	C1-C2-C3-O4 -119°; C2-C3-O4-H14 53°; C2-C3-C5-C6 -77°; C5-C6-C7-C8 110°	0.24
3	C1-C2-C3-O4 -118°; C2-C3-O4-H14 52°; C2-C3-C5-C6 110°; C5-C6-C7-C8 -122°	0.27
4	C1-C2-C3-O4 -117°; C2-C3-O4-H14 55°; C2-C3-C5-C6 -80°; C5-C6-C7-C8 -131°	0.27
5	C1-C2-C3-O4 -1°; C2-C3-O4-H14 -178°; C2-C3-C5-C6 85°; C5-C6-C7-C8 94°	0.42

C=C[C@H](O)/C=C/F:

conformer	shape	relative energy (kcal/mol)
1	C1-C2-C3-O4 -121°; C2-C3-O4-H12 52°; C2-C3-C5-C6 117°	0.00
2	C1-C2-C3-O4 2°; C2-C3-O4-H12 -76°; C2-C3-C5-C6 14°	0.58
3	C1-C2-C3-O4 -124°; C2-C3-O4-H12 -168°; C2-C3-C5-C6 -125°	0.63
4	C1-C2-C3-O4 10°; C2-C3-O4-H12 52°; C2-C3-C5-C6 -117°	0.75
5	C1-C2-C3-O4 -121°; C2-C3-O4-H12 58°; C2-C3-C5-C6 -15°	0.88

C=C[C@H](O)/C=C/[Si](C)(C)C:

conformer	shape	relative energy (kcal/mol)
1	C1-C2-C3-O4 -120°; C2-C3-O4-H15 55°; C2-C3-C5-C6 -24°; C5-C6-Si7-C8 -1°	0.00
2	C1-C2-C3-O4 115°; C2-C3-O4-H15 -54°; C2-C3-C5-C6 124°; C5-C6-Si7-C8 -118°	0.01
3	C1-C2-C3-O4 -127°; C2-C3-O4-H15 -171°; C2-C3-C5-C6 -123°; C5-C6-Si7-C8 -120°	0.06
4	C1-C2-C3-O4 4°; C2-C3-O4-H15 -175°; C2-C3-C5-C6 -117°; C5-C6-Si7-C8 178°	0.63

C=C[C@H](O)/C=C\[Si](C)(C)C:

conformer	shape	relative energy (kcal/mol)
1	C1-C2-C3-O4 6°; C2-C3-O4-H15 -172°; C2-C3-C5-C6 -118°; C5-C6-Si7-C8 -180°	0.00
2	C1-C2-C3-O4 -124°; C2-C3-O4-H15 -167°; C2-C3-C5-C6 -128°; C5-C6-Si7-C8 -177°	0.44
3	C1-C2-C3-O4 -121°; C2-C3-O4-H15 49°; C2-C3-C5-C6 106°; C5-C6-Si7-C8 -173°	0.59
4	C1-C2-C3-O4 -118°; C2-C3-O4-H15 52°; C2-C3-C5-C6 -97°; C5-C6-Si7-C8 -39°	0.94
5	C1-C2-C3-O4 -2°; C2-C3-O4-H15 -67°; C2-C3-C5-C6 -115°; C5-C6-Si7-C8 179°	0.98

C=C[C@H](O)/C=C/c1ccc(N)cc1:

conformer	shape	relative energy (kcal/mol)
1	C1-C2-C3-O4 3°; C2-C3-O4-H18 -171°; C2-C3-C5-C6 -122°; C5-C6-C7-C8 177°; C9-C10-N11-H23 -26°	0.00
2	C1-C2-C3-O4 -121°; C2-C3-O4-H18 52°; C2-C3-C5-C6 118°; C5-C6-C7-C8 -172°; C9-C10-N11-H23 -26°	0.49
3	C1-C2-C3-O4 144°; C2-C3-O4-H18 -177°; C2-C3-C5-C6 -120°; C5-C6-C7-C8 6°; C9-C10-N11-H23 -157°	0.51
4	C1-C2-C3-O4 -126°; C2-C3-O4-H18 -168°; C2-C3-C5-C6 -125°; C5-C6-C7-C8 171°; C9-C10-N11-H23 -157°	0.58
5	C1-C2-C3-O4 2°; C2-C3-O4-H18 -79°; C2-C3-C5-C6 15°; C5-C6-C7-C8 -1°; C9-C10-N11-H23 157°	0.69